Vibrations, calculated (isolated molecules, harmonic)

O=C1O[C@H](Br)C[C@H]1Cl, C4H4BrClO2

Harmonic vibrations (cm^-1): 71, 85, 200, 241, 305, 378, 485, 535, 612, 700, 748, 795, 916, 976, 990, 1050, 1098, 1143, 1189, 1244, 1266, 1308, 1334, 1368, 1490, 1891, 3072, 3105, 3167, 3178
Zero-point energy: 209 kJ/mol
Entropy at 298.15 K (vibrations below 60 cm^-1 counted as 60): 374.6 J/(mol K)
Rotational constants (GHz): 2.456, 0.631, 0.557

O=C1O[C@H](Br)C[C@@H]1Cl, C4H4BrClO2

Harmonic vibrations (cm^-1): 68, 77, 194, 245, 304, 343, 491, 605, 639, 683, 764, 780, 876, 964, 994, 1044, 1101, 1160, 1201, 1236, 1274, 1298, 1340, 1371, 1477, 1878, 3066, 3151, 3166, 3168
Zero-point energy: 209 kJ/mol
Entropy at 298.15 K (vibrations below 60 cm^-1 counted as 60): 374.9 J/(mol K)
Rotational constants (GHz): 1.803, 0.858, 0.713

C=CO[C@H](/C=C/CN)CN, C7H14N2O

Harmonic vibrations (cm^-1): 53, 78, 94, 109, 154, 193, 202, 233, 242, 272, 279, 308, 408, 460, 541, 615, 704, 723, 787, 828, 836, 856, 872, 921, 980, 987, 1000, 1008, 1020, 1064, 1096, 1130, 1151, 1179, 1210, 1241, 1280, 1289, 1324, 1339, 1352, 1358, 1391, 1431, 1436, 1447, 1504, 1506, 1654, 1656, 1681, 1733, 2975, 2995, 3030, 3048, 3085, 3166, 3169, 3178, 3201, 3275, 3504, 3511, 3593, 3597
Zero-point energy: 554 kJ/mol
Entropy at 298.15 K (vibrations below 60 cm^-1 counted as 60): 447.3 J/(mol K)
Rotational constants (GHz): 1.709, 0.793, 0.595

Cn1ccc(Oc2nnc[nH]2)c1, C7H8N4O

Harmonic vibrations (cm^-1): 48, 50, 68, 124, 158, 273, 286, 342, 364, 410, 476, 611, 630, 652, 668, 686, 716, 741, 787, 800, 826, 831, 959, 1000, 1016, 1025, 1063, 1076, 1099, 1105, 1153, 1187, 1250, 1270, 1380, 1401, 1432, 1438, 1462, 1476, 1498, 1530, 1554, 1560, 1600, 1622, 3048, 3122, 3150, 3258, 3276, 3279, 3309, 3681
Zero-point energy: 406 kJ/mol
Entropy at 298.15 K (vibrations below 60 cm^-1 counted as 60): 425.8 J/(mol K)
Rotational constants (GHz): 2.743, 0.522, 0.440

CC[C@]1(C)CCN1, C6H13N

Harmonic vibrations (cm^-1): 97, 151, 207, 248, 274, 336, 364, 420, 453, 638, 738, 774, 798, 907, 934, 937, 957, 990, 1013, 1036, 1063, 1079, 1149, 1197, 1212, 1226, 1243, 1291, 1310, 1334, 1381, 1391, 1410, 1413, 1480, 1490, 1501, 1503, 1514, 1517, 1530, 3024, 3027, 3030, 3039, 3074, 3076, 3097, 3102, 3106, 3115, 3117, 3137, 3511
Zero-point energy: 484 kJ/mol
Entropy at 298.15 K (vibrations below 60 cm^-1 counted as 60): 356.1 J/(mol K)
Rotational constants (GHz): 4.351, 1.975, 1.853